Bond dissociation enthalpies (computed, isolated molecules, 298.15 K, some bonds left out, ±2 kJ/mol):

Cc1ccc2nc(C)[nH]c2c1

| bond | radicals formed | bond dissociation enthalpy (kJ/mol) |
| --- | --- | --- |
| C-C | [CH3] + Cc1nc2cc[c]cc2[nH]1 | 431 |
| C-C | Cc1ccc2n[c][nH]c2c1 + [CH3] | 458 |
| C-H | [CH2]c1ccc2nc(C)[nH]c2c1 + [H] | 372 |
| C-H | Cc1[c]cc2nc(C)[nH]c2c1 + [H] | 472 |
| C-H | Cc1c[c]c2nc(C)[nH]c2c1 + [H] | 478 |
| C-H | [CH2]c1nc2ccc(C)cc2[nH]1 + [H] | 377 |
| N-H | CC1=Nc2ccc(C)cc2[N]1 + [H] | 409 |
| C-H | Cc1[c]c2[nH]c(C)nc2cc1 + [H] | 474 |

CSC(C)CC(N)=O

| bond | radicals formed | bond dissociation enthalpy (kJ/mol) |
| --- | --- | --- |
| C-S | [CH3] + CC([S])CC(N)=O | 311 |
| C-S | C[S] + C[CH]CC(N)=O | 302 |
| C-C | CS[CH]CC(N)=O + [CH3] | 344 |
| C-C | C[CH]SC + [CH2]C(N)=O | 333 |
| C-C | [CH2]C(C)SC + N[C]=O | 363 |
| C-N | CSC(C)C[C]=O + [NH2] | 414 |
| C-H | [CH2]SC(C)CC(N)=O + [H] | 391 |
| C-H | CS[C](C)CC(N)=O + [H] | 382 |
| C-H | [CH2]C(CC(N)=O)SC + [H] | 424 |
| C-H | CSC(C)[CH]C(N)=O + [H] | 388 |
| N-H | CSC(C)CC([NH])=O + [H] | 473 |

CC(=O)C1CCCCC1C(N)=O

| bond | radicals formed | bond dissociation enthalpy (kJ/mol) |
| --- | --- | --- |
| C-C | [CH3] + NC(=O)C1CCCCC1[C]=O | 358 |
| C-C | C[C]=O + NC(=O)C1[CH]CCCC1 | 356 |
| C-C | CC(=O)C1[CH]CCCC1 + N[C]=O | 371 |
| C-N | CC(=O)C1CCCCC1[C]=O + [NH2] | 418 |
| C-H | [CH2]C(=O)C1CCCCC1C(N)=O + [H] | 402 |
| C-H | CC(=O)[C]1CCCCC1C(N)=O + [H] | 368 |
| C-H | CC(=O)C1[CH]CCCC1C(N)=O + [H] | 416 |
| C-H | CC(=O)C1C[CH]CCC1C(N)=O + [H] | 416 |
| C-H | CC(=O)C1CC[CH]CC1C(N)=O + [H] | 415 |
| C-H | CC(=O)C1CCC[CH]C1C(N)=O + [H] | 415 |
| N-H | CC(=O)C1CCCCC1C([NH])=O + [H] | 470 |

CCc1ccc(S(C)(=O)=O)s1

| bond | radicals formed | bond dissociation enthalpy (kJ/mol) |
| --- | --- | --- |
| C-C | [CH3] + [CH2]c1ccc(S(C)(=O)=O)s1 | 315 |
| C-C | [CH2]C + CS(=O)(=O)c1cc[c]s1 | 451 |
| C-S | CCc1cc[c]s1 + C[S](=O)=O | 363 |
| C-S | CCc1ccc([S](=O)=O)s1 + [CH3] | 303 |
| C-H | [CH2]Cc1ccc(S(C)(=O)=O)s1 + [H] | 426 |
| C-H | C[CH]c1ccc(S(C)(=O)=O)s1 + [H] | 351 |
| C-H | CCc1[c]cc(S(C)(=O)=O)s1 + [H] | 484 |
| C-H | CCc1c[c]c(S(C)(=O)=O)s1 + [H] | 490 |
| C-H | [CH2]S(=O)(=O)c1ccc(CC)s1 + [H] | 434 |

CN1CCN=N1

| bond | radicals formed | bond dissociation enthalpy (kJ/mol) |
| --- | --- | --- |
| C-N | [CH3] + C1CN=N[N]1 | 325 |
| C-H | [CH2]N1CCN=N1 + [H] | 390 |
| C-H | CN1[CH]CN=N1 + [H] | 376 |
| C-H | CN1C[CH]N=N1 + [H] | 345 |

CSN1CCC(C(F)(F)F)CC1

| bond | radicals formed | bond dissociation enthalpy (kJ/mol) |
| --- | --- | --- |
| C-S | [CH3] + FC(F)(F)C1CCN([S])CC1 | 230 |
| N-S | C[S] + FC(F)(F)C1CC[N]CC1 | 248 |
| C-C | CSN1CC[CH]CC1 + F[C](F)F | 407 |
| C-F | CSN1CCC([C](F)F)CC1 + [F] | 520 |
| C-H | [CH2]SN1CCC(C(F)(F)F)CC1 + [H] | 379 |
| C-H | CSN1[CH]CC(C(F)(F)F)CC1 + [H] | 390 |
| C-H | CSN1C[CH]C(C(F)(F)F)CC1 + [H] | 410 |
| C-H | CSN1CC[C](C(F)(F)F)CC1 + [H] | 403 |

CC(=O)NCOC(=O)c1cccc(C(C)(C)C)c1

| bond | radicals formed | bond dissociation enthalpy (kJ/mol) |
| --- | --- | --- |
| C-C | [CH3] + CC(C)(C)c1cccc(C(=O)OCN[C]=O)c1 | 373 |
| C-N | C[C]=O + CC(C)(C)c1cccc(C(=O)OC[NH])c1 | 414 |
| C-N | CC([NH])=O + [CH2]OC(=O)c1cccc(C(C)(C)C)c1 | 414 |
| C-O | [CH2]NC(C)=O + CC(C)(C)c1cccc(C([O])=O)c1 | 362 |
| C-O | CC(=O)NC[O] + CC(C)(C)c1cccc([C]=O)c1 | 425 |
| C-C | CC(=O)NCO[C]=O + CC(C)(C)c1c[c]ccc1 | 455 |
| C-C | CC(=O)NCOC(=O)c1c[c]ccc1 + C[C](C)C | 414 |
| C-C | C[C](C)c1cccc(C(=O)OCNC(C)=O)c1 + [CH3] | 319 |
| C-H | [CH2]C(=O)NCOC(=O)c1cccc(C(C)(C)C)c1 + [H] | 412 |
| N-H | CC(=O)[N]COC(=O)c1cccc(C(C)(C)C)c1 + [H] | 464 |
| C-H | CC(=O)N[CH]OC(=O)c1cccc(C(C)(C)C)c1 + [H] | 410 |
| C-H | CC(=O)NCOC(=O)c1[c]ccc(C(C)(C)C)c1 + [H] | 478 |
| C-H | CC(=O)NCOC(=O)c1c[c]cc(C(C)(C)C)c1 + [H] | 471 |
| C-H | CC(=O)NCOC(=O)c1cc[c]c(C(C)(C)C)c1 + [H] | 466 |
| C-H | [CH2]C(C)(C)c1cccc(C(=O)OCNC(C)=O)c1 + [H] | 429 |
| C-H | CC(=O)NCOC(=O)c1[c]c(C(C)(C)C)ccc1 + [H] | 471 |

Cc1cccc2cc(C(N)=O)[nH]c12

| bond | radicals formed | bond dissociation enthalpy (kJ/mol) |
| --- | --- | --- |
| C-C | Cc1cccc2c[c][nH]c12 + N[C]=O | 466 |
| C-N | Cc1cccc2cc([C]=O)[nH]c12 + [NH2] | 423 |
| C-H | [CH2]c1cccc2cc(C(N)=O)[nH]c12 + [H] | 372 |
| C-H | Cc1[c]ccc2cc(C(N)=O)[nH]c12 + [H] | 473 |
| C-H | Cc1cc[c]c2cc(C(N)=O)[nH]c12 + [H] | 475 |
| C-H | Cc1cccc2[c]c(C(N)=O)[nH]c12 + [H] | 498 |
| N-H | Cc1cccc2cc(C([NH])=O)[nH]c12 + [H] | 464 |
| N-H | Cc1cccc2c1[N]C(C(N)=O)=C2 + [H] | 382 |